Acidities, calculated (gas phase, 298.15 K, machine-learned potential, ±2 kJ/mol)

OC(C=CCc1ccccc1)CF

ion formed	atom	deprotonation enthalpy (kJ/mol)
[O-]C(C=CCc1ccccc1)CF	O	1526

OC(C=CCl)Oc1ccccc1

ion formed	atom	deprotonation enthalpy (kJ/mol)
[O-]C(C=CCl)Oc1ccccc1	O	1445

OC(C=COc1ccccc1)c1ccc(Cl)cc1

ion formed	atom	deprotonation enthalpy (kJ/mol)
[O-]C(C=COc1ccccc1)c1ccc(Cl)cc1	O	1490

OC(C=Cc1ccccc1)C1CO1

ion formed	atom	deprotonation enthalpy (kJ/mol)
[O-]C(C=Cc1ccccc1)C1CO1	O	1517

OC(F)C=Cc1ccc(Cl)cc1

ion formed	atom	deprotonation enthalpy (kJ/mol)
[O-]C(F)C=Cc1ccc(Cl)cc1	O	1458

OC(O)C=Cc1ccco1

ion formed	atom	deprotonation enthalpy (kJ/mol)
[O-]C(O)C=Cc1ccco1	O	1500

OC([SiH3])C=CBr

ion formed	atom	deprotonation enthalpy (kJ/mol)
[O-]C([SiH3])C=CBr	O	1488

OCC(O)C=CF

ion formed	atom	deprotonation enthalpy (kJ/mol)
[O-]C(C=CF)CO	O	1492
[O-]CC(O)C=CF	O	1499

OCCC(O)C=CC(F)(F)F

ion formed	atom	deprotonation enthalpy (kJ/mol)
[O-]C(C=CC(F)(F)F)CCO	O	1462

OCCC=CC(O)CF

ion formed	atom	deprotonation enthalpy (kJ/mol)
[O-]C(C=CCCO)CF	O	1481

C#CC(C=CC(C)=O)OC=C

ion formed	atom	deprotonation enthalpy (kJ/mol)
C#CC(C=CC([CH2-])=O)OC=C	C	1492
[C-]#CC(C=CC(C)=O)OC=C	C	1519